Electron affinities of radicals (computed, isolated molecules, 298.15 K, machine-learned potential, ±2 kJ/mol)

radical: anion | electron affinity (kJ/mol)
[CH2]C(=O)CC(N)C(C)(C)C: [CH2-]C(=O)CC(N)C(C)(C)C | 203.0
CC(=O)[CH]C(N)C(C)(C)C: CC(=O)[CH-]C(N)C(C)(C)C | 193.9
CC(=O)CC([NH])C(C)(C)C: CC(=O)CC([NH-])C(C)(C)C | 126.5
[CH2]C(=O)CC(N)CC(N)=O: [CH2-]C(=O)CC(N)CC(N)=O | 229.9
CC(=O)[CH]C(N)CC(N)=O: CC(=O)[CH-]C(N)CC(N)=O | 231.3
CC(=O)CC(N)[CH]C(N)=O: CC(=O)CC(N)[CH-]C(N)=O | 185.7
CC(=O)CC(N)CC([NH])=O: CC(=O)CC(N)CC([NH-])=O | 300.3
[CH2]C(=O)CC(N)CCO: [CH2-]C(=O)CC(N)CCO | 227.8
CC(=O)[CH]C(N)CCO: CC(=O)[CH-]C(N)CCO | 226.0
CC(=O)CC([NH])CCO: CC(=O)CC([NH-])CCO | 181.1
CC(=O)CC(N)CC[O]: CC(=O)CC(N)CC[O-] | 224.3